Conformers, computed (gas phase, atoms numbered as in the SMILES, hydrogens last, machine-learned potential, ±0.004 eV)

CO/C(Cc1ccc(C)cc1)=N/COC(C)=O:

conformer: shape, energy above the lowest (eV)
1: C1-O2-C3-C4 -179°; O2-C3-C4-C5 -110°; C3-C4-C5-C6 44°; C3-N12-C13-O14 126°; N12-C13-O14-C15 -81°, 0.000
2: C1-O2-C3-C4 179°; O2-C3-C4-C5 -87°; C3-C4-C5-C6 -163°; C3-N12-C13-O14 -72°; N12-C13-O14-C15 127°, 0.023
3: C1-O2-C3-C4 176°; O2-C3-C4-C5 -72°; C3-C4-C5-C6 -50°; C3-N12-C13-O14 -161°; N12-C13-O14-C15 79°, 0.040
4: C1-O2-C3-C4 -176°; O2-C3-C4-C5 92°; C3-C4-C5-C6 -62°; C3-N12-C13-O14 -76°; N12-C13-O14-C15 179°, 0.098

CO/C(Cc1ccc(C)cc1)=N\COC(C)=O:

1: C1-O2-C3-C4 -3°; O2-C3-C4-C5 -75°; C3-C4-C5-C6 -36°; C3-N12-C13-O14 164°; N12-C13-O14-C15 -73°, 0.000
2: C1-O2-C3-C4 -10°; O2-C3-C4-C5 -71°; C3-C4-C5-C6 142°; C3-N12-C13-O14 -177°; N12-C13-O14-C15 80°, 0.048
3: C1-O2-C3-C4 -11°; O2-C3-C4-C5 -71°; C3-C4-C5-C6 -37°; C3-N12-C13-O14 76°; N12-C13-O14-C15 -176°, 0.132
4: C1-O2-C3-C4 -6°; O2-C3-C4-C5 -73°; C3-C4-C5-C6 -41°; C3-N12-C13-O14 -75°; N12-C13-O14-C15 -180°, 0.152

CO[C@]1(F)CC[C@H]1C(=O)NC1CC[C@H]2CCCC[C@@H]2CC1:

1: C1-O2-C3-F4 66°; C6-C7-C8-O9 -16°; C7-C8-N10-C11 -174°; C8-N10-C11-C12 155°; C13 on C14 equatorial; C20 on C19 equatorial, 0.000
2: C1-O2-C3-F4 -63°; C6-C7-C8-O9 -179°; C7-C8-N10-C11 178°; C8-N10-C11-C12 79°; C13 on C14 equatorial; C20 on C19 equatorial, 0.003
3: C1-O2-C3-F4 62°; C6-C7-C8-O9 21°; C7-C8-N10-C11 -3°; C8-N10-C11-C12 161°; C13 on C14 equatorial; C20 on C19 equatorial, 0.151
4: C1-O2-C3-F4 67°; C6-C7-C8-O9 -22°; C7-C8-N10-C11 -177°; C8-N10-C11-C12 -70°; C13 on C14 equatorial; C20 on C19 equatorial, 0.162
5: C1-O2-C3-F4 -70°; C6-C7-C8-O9 -102°; C7-C8-N10-C11 179°; C8-N10-C11-C12 164°; C13 on C14 equatorial; C20 on C19 equatorial, 0.164

CO[C@]1(F)CC[C@@H]1C(=O)NC1CC[C@@H]2CCCC[C@H]2CC1:

1: C1-O2-C3-F4 68°; C6-C7-C8-O9 26°; C7-C8-N10-C11 179°; C8-N10-C11-C12 -156°; C13 on C14 equatorial; C20 on C19 equatorial; hydrogen bond N10-H···O2 2.17 Å, 0.000
2: C1-O2-C3-F4 69°; C6-C7-C8-O9 -13°; C7-C8-N10-C11 170°; C8-N10-C11-C12 83°; C13 on C14 equatorial; C20 on C19 equatorial, 0.016
3: C1-O2-C3-F4 -56°; C6-C7-C8-O9 170°; C7-C8-N10-C11 -176°; C8-N10-C11-C12 154°; C13 on C14 equatorial; C20 on C19 equatorial, 0.079
4: C1-O2-C3-F4 72°; C6-C7-C8-O9 -26°; C7-C8-N10-C11 1°; C8-N10-C11-C12 -160°; C13 on C14 equatorial; C20 on C19 equatorial, 0.113

CC[C@H](N)NNc1nnc(C(N)=O)n1C(=O)OC:

1: C1-C2-C3-N4 56°; C2-C3-N4-H25 174°; C2-C3-N5-N6 -169°; C3-N5-N6-C7 89°; N5-N6-C7-N8 -16°; hydrogen bond N6-H···O16 2.08 Å, 0.000
2: C1-C2-C3-N4 -175°; C2-C3-N4-H25 -65°; C2-C3-N5-N6 -170°; C3-N5-N6-C7 91°; N5-N6-C7-N8 -10°, 0.069
3: C1-C2-C3-N4 57°; C2-C3-N4-H25 175°; C2-C3-N5-N6 -168°; C3-N5-N6-C7 90°; N5-N6-C7-N8 -10°, 0.087
4: C1-C2-C3-N4 -66°; C2-C3-N4-H25 176°; C2-C3-N5-N6 -170°; C3-N5-N6-C7 88°; N5-N6-C7-N8 -16°, 0.107
5: C1-C2-C3-N4 -172°; C2-C3-N4-H25 -171°; C2-C3-N5-N6 73°; C3-N5-N6-C7 103°; N5-N6-C7-N8 -20°, 0.125

O=Cc1ccc2cccnc2c1:

1: O1-C2-C3-C4 1°, 0.000
2: O1-C2-C3-C4 -179°, 0.064

19
O=Cc1ccc2cccnc2c1 conformer 1, 0.000 eV
O -4.215 0.151 0.940
C -3.116 0.024 1.428
C -1.859 0.039 0.652
C -1.892 0.224 -0.753
C -0.727 0.239 -1.465
C 0.522 0.071 -0.809
C 1.756 0.080 -1.497
C 2.912 -0.092 -0.786
C 2.835 -0.273 0.614
N 1.712 -0.288 1.295
C 0.555 -0.117 0.595
C -0.665 -0.128 1.311
H -2.990 -0.113 2.516
H -2.852 0.351 -1.232
H -0.736 0.380 -2.538
H 1.769 0.223 -2.569
H 3.877 -0.092 -1.272
H 3.743 -0.411 1.186
H -0.628 -0.269 2.383

19
O=Cc1ccc2cccnc2c1 conformer 2, 0.064 eV
O -3.815 1.544 0.496
C -2.880 1.393 1.247
C -1.578 0.807 0.857
C -0.567 0.672 1.837
C 0.648 0.132 1.506
C 0.900 -0.293 0.180
C 2.134 -0.857 -0.221
C 2.294 -1.242 -1.522
C 1.218 -1.063 -2.426
N 0.058 -0.546 -2.101
C -0.114 -0.157 -0.803
C -1.357 0.401 -0.439
H -2.954 1.698 2.307
H -0.765 0.999 2.849
H 1.427 0.023 2.249
H 2.929 -0.973 0.503
H 3.219 -1.677 -1.872
H 1.335 -1.366 -3.460
H -2.130 0.505 -1.186